A relaxed molecule, computed positions (Å). Atoms in the order of the SMILES, hydrogens last

12
C4H4N2O2
O 0.80 2.38 1.76
C -0.16 1.66 1.61
C -0.22 0.57 0.64
C 0.78 0.15 -0.27
C 0.19 -0.90 -0.92
O 0.57 -1.74 -1.90
N -1.05 -1.05 -0.42
N -1.33 -0.16 0.55
H -1.08 1.79 2.21
H 1.76 0.56 -0.41
H 1.47 -1.52 -2.16
H -1.74 -1.73 -0.69

Bonds of each atom but hydrogen, with their lengths:
O1: C2 1.21
C2: O1 1.21, C3 1.46, H9 1.11
C3: C2 1.46, C4 1.42, N8 1.33
C4: C3 1.42, C5 1.37, H10 1.07
C5: C4 1.37, O6 1.35, N7 1.35
O6: C5 1.35, H11 0.96
N7: C5 1.35, N8 1.35, H12 1.01
N8: C3 1.33, N7 1.35

Double bond: O1=C2
Aromatic bonds: C3:C4, C3:N8, C4:C5, C5:N7, N7:N8

SMILES: O=Cc1cc(O)[nH]n1